Conformers of C=C[C@@H](N/C=C\Cl)[S@@](C)=O (calculated, isolated molecules, atoms numbered as in the SMILES, hydrogens last, from a machine-learned potential, ±0.4 kJ/mol)

conformer: shape | energy above the lowest (kJ/mol)
1: C1-C2-C3-N4 10°; C2-C3-N4-C5 -172°; C3-N4-C5-C6 -152°; C2-C3-S8-C9 -64° | 0.00
2: C1-C2-C3-N4 133°; C2-C3-N4-C5 -60°; C3-N4-C5-C6 -152°; C2-C3-S8-C9 79° | 3.87
3: C1-C2-C3-N4 123°; C2-C3-N4-C5 -65°; C3-N4-C5-C6 153°; C2-C3-S8-C9 172° | 5.69
4: C1-C2-C3-N4 -5°; C2-C3-N4-C5 -162°; C3-N4-C5-C6 154°; C2-C3-S8-C9 -57° | 7.21
5: C1-C2-C3-N4 119°; C2-C3-N4-C5 42°; C3-N4-C5-C6 149°; C2-C3-S8-C9 73° | 7.62